**Calculated isomers (isolated molecules, 298.15 K, ±1 kJ/mol)**

C6H8F3NO2

| isomer | relative enthalpy (kJ/mol) |
| --- | --- |
| CC(=O)N/C=C(/O)CC(F)(F)F | 20.1 |
| CC(=O)N/C=C(\O)CC(F)(F)F | 0.0 |

C7H8O3

| isomer | relative enthalpy (kJ/mol) |
| --- | --- |
| C=C[C@@H]1C[C@H](C=O)C(=O)O1 | 1.3 |
| C=C[C@@H]1C[C@@H](C=O)C(=O)O1 | 0.0 |

C16H24N6

| isomer | relative enthalpy (kJ/mol) |
| --- | --- |
| CN(C)[C@@]1(Cc2nccnn2)CNC[C@@H](C#N)[C@H]2CCC[C@H]21 | 28.3 |
| CN(C)[C@@]1(Cc2nccnn2)CNC[C@H](C#N)[C@@H]2CCC[C@@H]21 | 5.2 |
| CN(C)[C@@]1(Cc2nccnn2)CNC[C@@H](C#N)[C@@H]2CCC[C@H]21 | 4.2 |
| CN(C)[C@@]1(Cc2nccnn2)CNC[C@@H](C#N)[C@H]2CCC[C@@H]21 | 0.0 |

C6H9F2NO

| isomer | relative enthalpy (kJ/mol) |
| --- | --- |
| CC(=O)C[C@@H]1N[C@@H]1C(F)F | 5.3 |
| CC(=O)C[C@@H]1N[C@H]1C(F)F | 0.0 |

C14H22N2O

| isomer | relative enthalpy (kJ/mol) |
| --- | --- |
| COC[C@@](C)(CCN)[C@@H]1CCc2cnccc21 | 1.2 |
| COC[C@@](C)(CCN)[C@H]1CCc2cnccc21 | 0.0 |

C14H16O

| isomer | relative enthalpy (kJ/mol) |
| --- | --- |
| C(=C/C1CCC1)/C=C/Oc1ccccc1 | 6.0 |
| C(/C=C\C1CCC1)=C/Oc1ccccc1 | 5.2 |
| C(/C=C/C1CCC1)=C\Oc1ccccc1 | 1.5 |
| C(=C/Oc1ccccc1)/C=C/C1CCC1 | 0.0 |

C11H11ClO2

| isomer | relative enthalpy (kJ/mol) |
| --- | --- |
| O=C1O[C@@H](Cc2ccccc2)C[C@H]1Cl | 4.8 |
| O=C1O[C@@H](Cc2ccccc2)C[C@@H]1Cl | 0.0 |

C9H14FN

| isomer | relative enthalpy (kJ/mol) |
| --- | --- |
| C=C[C@@H](N/C=C\CF)C(=C)C | 1.1 |
| C=C[C@@H](N/C=C/CF)C(=C)C | 0.0 |